Acidities, computed (gas phase, 298.15 K, machine-learned potential, ±2 kJ/mol):

C=CCNc1cccc(-c2ccccc2)c1:

ion formed,atom,deprotonation enthalpy (kJ/mol)
C=CC[N-]c1cccc(-c2ccccc2)c1,N,1504

C=CCNc1cccc(Br)c1:

ion formed,atom,deprotonation enthalpy (kJ/mol)
C=CC[N-]c1cccc(Br)c1,N,1485

C=CCNc1cccc(C(C)(C)C)c1:

ion formed,atom,deprotonation enthalpy (kJ/mol)
C=CC[N-]c1cccc(C(C)(C)C)c1,N,1515

C=CCNc1cccc(C(C)=O)c1:

ion formed,atom,deprotonation enthalpy (kJ/mol)
C=CC[N-]c1cccc(C(C)=O)c1,N,1488
C=CCNc1cccc(C([CH2-])=O)c1,C,1522

C=CCNc1cccc(C(C)C)c1:

ion formed,atom,deprotonation enthalpy (kJ/mol)
C=CC[N-]c1cccc(C(C)C)c1,N,1515

C=CCNc1cccc(C(F)(F)F)c1:

ion formed,atom,deprotonation enthalpy (kJ/mol)
C=CC[N-]c1cccc(C(F)(F)F)c1,N,1480

C=CCNc1cccc(C(N)=O)c1:

ion formed,atom,deprotonation enthalpy (kJ/mol)
C=CCNc1cccc(C([NH-])=O)c1,N,1487
C=CC[N-]c1cccc(C(N)=O)c1,N,1489

C=CCNc1cccc(C=C)c1:

ion formed,atom,deprotonation enthalpy (kJ/mol)
C=CC[N-]c1cccc(C=C)c1,N,1506

C=CCNc1cccc(C=O)c1:

ion formed,atom,deprotonation enthalpy (kJ/mol)
C=CC[N-]c1cccc(C=O)c1,N,1477

C=CCNc1cccc(CC)c1:

ion formed,atom,deprotonation enthalpy (kJ/mol)
C=CC[N-]c1cccc(CC)c1,N,1516

C=CCNc1cccc(CN)c1:

ion formed,atom,deprotonation enthalpy (kJ/mol)
C=CC[N-]c1cccc(CN)c1,N,1504
C=CCNc1cccc(C[NH-])c1,N,1635

C=CCNc1cccc(Cc2ccccc2)c1:

ion formed,atom,deprotonation enthalpy (kJ/mol)
C=CC[N-]c1cccc(Cc2ccccc2)c1,N,1506